**Conformers (calculated, gas phase, atoms numbered as in the SMILES, hydrogens last, machine-learned potential, ±0.1 kcal/mol)**

**CCC(F)(F)c1nncn1C(=O)N(C(C)=O)c1cccc(C)c1**

{"conformer": "1", "shape": "C1-C2-C3-F4 57°; C2-C3-C6-N7 -13°; C9-N10-C11-O12 -134°; N10-C11-N13-C14 -162°; C11-N13-C14-C15 18°", "relative_energy_kcal_per_mol": 0.00}
{"conformer": "2", "shape": "C1-C2-C3-F4 173°; C2-C3-C6-N7 -32°; C9-N10-C11-O12 59°; N10-C11-N13-C14 -161°; C11-N13-C14-C15 19°", "relative_energy_kcal_per_mol": 0.80}
{"conformer": "3", "shape": "C1-C2-C3-F4 -54°; C2-C3-C6-N7 -51°; C9-N10-C11-O12 -66°; N10-C11-N13-C14 168°; C11-N13-C14-C15 -14°", "relative_energy_kcal_per_mol": 2.07}
{"conformer": "4", "shape": "C1-C2-C3-F4 -57°; C2-C3-C6-N7 14°; C9-N10-C11-O12 142°; N10-C11-N13-C14 -44°; C11-N13-C14-C15 -178°", "relative_energy_kcal_per_mol": 2.64}

**CC(=O)N[C@H](C)C#N**

{"conformer": "1", "shape": "C1-C2-N4-C5 177°; C2-N4-C5-C6 -82°", "relative_energy_kcal_per_mol": 0.00}
{"conformer": "2", "shape": "C1-C2-N4-C5 -178°; C2-N4-C5-C6 -86°", "relative_energy_kcal_per_mol": 0.02}
{"conformer": "3", "shape": "C1-C2-N4-C5 172°; C2-N4-C5-C6 67°", "relative_energy_kcal_per_mol": 2.40}
{"conformer": "4", "shape": "C1-C2-N4-C5 15°; C2-N4-C5-C6 -167°", "relative_energy_kcal_per_mol": 3.11}
{"conformer": "5", "shape": "C1-C2-N4-C5 -12°; C2-N4-C5-C6 -93°", "relative_energy_kcal_per_mol": 4.23}

**COCC[C@H](C)S(C)(=O)=O**

{"conformer": "1", "shape": "C1-O2-C3-C4 -179°; O2-C3-C4-C5 -59°; C3-C4-C5-C6 -68°; C4-C5-S7-C8 -67°", "relative_energy_kcal_per_mol": 0.00}
{"conformer": "2", "shape": "C1-O2-C3-C4 -178°; O2-C3-C4-C5 -53°; C3-C4-C5-C6 -59°; C4-C5-S7-C8 -170°", "relative_energy_kcal_per_mol": 0.07}
{"conformer": "3", "shape": "C1-O2-C3-C4 -178°; O2-C3-C4-C5 -54°; C3-C4-C5-C6 -58°; C4-C5-S7-C8 69°", "relative_energy_kcal_per_mol": 0.58}
{"conformer": "4", "shape": "C1-O2-C3-C4 -69°; O2-C3-C4-C5 -51°; C3-C4-C5-C6 -66°; C4-C5-S7-C8 -173°", "relative_energy_kcal_per_mol": 0.69}
{"conformer": "5", "shape": "C1-O2-C3-C4 -175°; O2-C3-C4-C5 62°; C3-C4-C5-C6 -150°; C4-C5-S7-C8 72°", "relative_energy_kcal_per_mol": 0.77}

**COC(=O)[C@H](N)C(=O)NCc1ccccc1**

{"conformer": "1", "shape": "C1-O2-C3-O4 6°; O2-C3-C5-N6 -146°; C3-C5-N6-H21 81°; C3-C5-C7-O8 -34°; C5-C7-N9-C10 -178°; hydrogen bond N9-H···N6 2.15 Å", "relative_energy_kcal_per_mol": 0.00}
{"conformer": "2", "shape": "C1-O2-C3-O4 6°; O2-C3-C5-N6 -145°; C3-C5-N6-H21 81°; C3-C5-C7-O8 -39°; C5-C7-N9-C10 176°", "relative_energy_kcal_per_mol": 0.15}
{"conformer": "3", "shape": "C1-O2-C3-O4 6°; O2-C3-C5-N6 -145°; C3-C5-N6-H21 -36°; C3-C5-C7-O8 -38°; C5-C7-N9-C10 175°", "relative_energy_kcal_per_mol": 0.16}
{"conformer": "4", "shape": "C1-O2-C3-O4 5°; O2-C3-C5-N6 -145°; C3-C5-N6-H21 -35°; C3-C5-C7-O8 -37°; C5-C7-N9-C10 -179°", "relative_energy_kcal_per_mol": 0.99}
{"conformer": "5", "shape": "C1-O2-C3-O4 -4°; O2-C3-C5-N6 58°; C3-C5-N6-H21 -42°; C3-C5-C7-O8 -36°; C5-C7-N9-C10 -176°", "relative_energy_kcal_per_mol": 1.33}